Proton affinities (calculated, gas phase, 298.15 K, ±0.02 eV)

CN(C)c1cc(CN)n[nH]1:

ion formed: atom, proton affinity (eV)
CN(C)c1cc(CN)[nH+][nH]1: N, 10.252
CN(C)c1cc(C[NH3+])n[nH]1: N, 10.053
C[NH+](C)c1cc(CN)n[nH]1: N, 9.338

CN(C)c1cc(Cl)[nH]n1:

C[NH+](C)c1cc(Cl)[nH]n1: N, 9.590

CN(C)c1cc(N)[nH]n1:

CN(C)c1cc(N)[nH][nH+]1: N, 10.261
C[NH+](C)c1cc(N)[nH]n1: N, 9.908
CN(C)c1cc([NH3+])[nH]n1: N, 8.768

CN(C)c1cc(N)n[nH]1:

CN(C)c1cc(N)[nH+][nH]1: N, 10.252
CN(C)c1cc([NH3+])n[nH]1: N, 9.444
C[NH+](C)c1cc(N)n[nH]1: N, 9.312

CN(C)c1cc([N+](=O)[O-])n[nH]1:

CN(C)c1cc([N+](=O)[O-])[nH+][nH]1: N, 9.277
C[NH+](C)c1cc([N+](=O)[O-])n[nH]1: N, 8.687

CN(C)c1cc[nH]n1:

C[NH+](C)c1cc[nH]n1: N, 9.748

CN(C)c1ccn[nH]1:

CN(C)c1cc[nH+][nH]1: N, 9.905
C[NH+](C)c1ccn[nH]1: N, 9.196

COC(=O)c1cc(C(=O)O)n[nH]1:

COC(=O)c1cc(C(=O)O)[nH+][nH]1: N, 9.019
COC(=O)c1cc(C(O)=[OH+])n[nH]1: O, 8.749
COC(=[OH+])c1cc(C(=O)O)n[nH]1: O, 8.281
COC(=O)c1cc(C(=O)[OH2+])n[nH]1: O, 7.880
C[OH+]C(=O)c1cc(C(=O)O)n[nH]1: O, 7.352

COC(=O)c1cc(C(=O)OC)[nH]n1:

COC(=O)c1cc(C(=O)OC)[nH+][nH]1: N, 9.185
COC(=O)c1cc(C(=[OH+])OC)n[nH]1: O, 9.025
COC(=O)c1cc(C(=[OH+])OC)[nH]n1: O, 8.388
COC(=O)c1cc(C(=O)[OH+]C)n[nH]1: O, 8.206
COC(=O)c1cc(C(=O)[OH+]C)[nH]n1: O, 7.456

COC(=O)c1cc(C(C)(C)C)[nH]n1:

COC(=O)c1cc(C(C)(C)C)[nH][nH+]1: N, 9.606
COC(=[OH+])c1cc(C(C)(C)C)[nH]n1: O, 9.303
C[OH+]C(=O)c1cc(C(C)(C)C)[nH]n1: O, 8.490

COC(=O)c1cc(C(C)=O)[nH]n1:

COC(=O)c1cc(C(C)=O)[nH][nH+]1: N, 9.135
COC(=[OH+])c1cc(C(C)=O)[nH]n1: O, 8.969
COC(=O)c1cc(C(C)=[OH+])[nH]n1: O, 8.531
C[OH+]C(=O)c1cc(C(C)=O)[nH]n1: O, 8.155

COC(=O)c1cc(C(C)C)[nH]n1:

COC(=O)c1cc(C(C)C)[nH][nH+]1: N, 9.566
COC(=[OH+])c1cc(C(C)C)[nH]n1: O, 9.282
C[OH+]C(=O)c1cc(C(C)C)[nH]n1: O, 8.467